**Calculated conformers (isolated molecules, atoms numbered as in the SMILES, hydrogens last, from a machine-learned potential, ±0.4 kJ/mol)**

COC(OC)N(c1cnnc(Br)n1)C1(CN)CC1:

conformer: shape, relative energy (kJ/mol)
- 1: C1-O2-C3-O4 170°; O2-C3-O4-C5 -65°; O2-C3-N6-C7 -48°; C3-N6-C7-C8 -11°; C3-N6-C14-C15 -85°, 0.0
- 2: C1-O2-C3-O4 65°; O2-C3-O4-C5 -170°; O2-C3-N6-C7 -55°; C3-N6-C7-C8 -17°; C3-N6-C14-C15 -82°, 6.7
- 3: C1-O2-C3-O4 70°; O2-C3-O4-C5 -156°; O2-C3-N6-C7 100°; C3-N6-C7-C8 177°; C3-N6-C14-C15 -89°, 7.1
- 4: C1-O2-C3-O4 66°; O2-C3-O4-C5 -167°; O2-C3-N6-C7 139°; C3-N6-C7-C8 176°; C3-N6-C14-C15 107°, 7.3

CO[C@H](O[C@]1(C)CS1)SC:

- 1: C1-O2-C3-O4 60°; O2-C3-O4-C5 76°; C3-O4-C5-C6 -79°; O2-C3-S9-C10 -55°, 0.0
- 2: C1-O2-C3-O4 61°; O2-C3-O4-C5 83°; C3-O4-C5-C6 -70°; O2-C3-S9-C10 -173°, 1.4
- 3: C1-O2-C3-O4 -165°; O2-C3-O4-C5 61°; C3-O4-C5-C6 -91°; O2-C3-S9-C10 60°, 2.1
- 4: C1-O2-C3-O4 -162°; O2-C3-O4-C5 85°; C3-O4-C5-C6 -70°; O2-C3-S9-C10 -170°, 5.1
- 5: C1-O2-C3-O4 58°; O2-C3-O4-C5 173°; C3-O4-C5-C6 -49°; O2-C3-S9-C10 -62°, 7.3

CO[C@H](O[C@@]1(C)CS1)SC:

- 1: C1-O2-C3-O4 -68°; O2-C3-O4-C5 145°; C3-O4-C5-C6 71°; O2-C3-S9-C10 59°, 0.0
- 2: C1-O2-C3-O4 63°; O2-C3-O4-C5 63°; C3-O4-C5-C6 48°; O2-C3-S9-C10 -57°, 0.0
- 3: C1-O2-C3-O4 -72°; O2-C3-O4-C5 142°; C3-O4-C5-C6 70°; O2-C3-S9-C10 -62°, 1.8
- 4: C1-O2-C3-O4 -66°; O2-C3-O4-C5 -70°; C3-O4-C5-C6 49°; O2-C3-S9-C10 -168°, 4.2
- 5: C1-O2-C3-O4 -154°; O2-C3-O4-C5 -74°; C3-O4-C5-C6 50°; O2-C3-S9-C10 -166°, 6.5

CO[C@H](O[C@]1(OC)S[C@H](C[Si](C)(C)C)[C@H]1F)C(C)(C)C/C=N\O:

- 1: C1-O2-C3-O4 -117°; O2-C3-O4-C5 89°; C3-O4-C5-O6 -64°; O4-C5-O6-C7 -59°; S8-C9-C10-Si11 -170°, 0.0
- 2: C1-O2-C3-O4 -122°; O2-C3-O4-C5 55°; C3-O4-C5-O6 52°; O4-C5-O6-C7 57°; S8-C9-C10-Si11 -172°, 5.1
- 3: C1-O2-C3-O4 -129°; O2-C3-O4-C5 70°; C3-O4-C5-O6 165°; O4-C5-O6-C7 -60°; S8-C9-C10-Si11 -171°, 7.8
- 4: C1-O2-C3-O4 -119°; O2-C3-O4-C5 57°; C3-O4-C5-O6 51°; O4-C5-O6-C7 58°; S8-C9-C10-Si11 -170°, 9.0
- 5: C1-O2-C3-O4 -74°; O2-C3-O4-C5 120°; C3-O4-C5-O6 45°; O4-C5-O6-C7 179°; S8-C9-C10-Si11 72°, 13.6